**Computed conformers (gas phase, atoms numbered as in the SMILES, hydrogens last, ±0.1 kcal/mol)**

COCOC(=O)c1cccc(C)c1:

conformer	shape	relative energy (kcal/mol)
1	C1-O2-C3-O4 75°; O2-C3-O4-C5 -103°; C3-O4-C5-O6 0°; O4-C5-C7-C8 -1°	0.00
2	C1-O2-C3-O4 -75°; O2-C3-O4-C5 102°; C3-O4-C5-O6 2°; O4-C5-C7-C8 -177°	0.04
3	C1-O2-C3-O4 -67°; O2-C3-O4-C5 -86°; C3-O4-C5-O6 -6°; O4-C5-C7-C8 0°	0.24
4	C1-O2-C3-O4 -72°; O2-C3-O4-C5 177°; C3-O4-C5-O6 0°; O4-C5-C7-C8 -2°	0.48
5	C1-O2-C3-O4 -71°; O2-C3-O4-C5 180°; C3-O4-C5-O6 0°; O4-C5-C7-C8 178°	0.55

COCOC(=O)c1cccc(C2CC2)c1:

conformer	shape	relative energy (kcal/mol)
1	C1-O2-C3-O4 71°; O2-C3-O4-C5 -179°; C3-O4-C5-O6 0°; O4-C5-C7-C8 4°; C10-C11-C12-C13 145°	0.00
2	C1-O2-C3-O4 -68°; O2-C3-O4-C5 -87°; C3-O4-C5-O6 -4°; O4-C5-C7-C8 179°; C10-C11-C12-C13 35°	0.06
3	C1-O2-C3-O4 72°; O2-C3-O4-C5 -178°; C3-O4-C5-O6 0°; O4-C5-C7-C8 -178°; C10-C11-C12-C13 145°	0.11
4	C1-O2-C3-O4 -70°; O2-C3-O4-C5 175°; C3-O4-C5-O6 1°; O4-C5-C7-C8 -2°; C10-C11-C12-C13 -35°	0.19
5	C1-O2-C3-O4 -71°; O2-C3-O4-C5 177°; C3-O4-C5-O6 0°; O4-C5-C7-C8 177°; C10-C11-C12-C13 35°	0.25